Computed effects of one substituent (isolated molecules, 298.15 K, ±2 kJ/mol)

Addition of methanol to the carbonyl group with CO

substituent: molecule; product; reaction enthalpy (kJ/mol)
- cyclobutyl: O=C(C1CCC1)C1CO1; COC(O)(C1CCC1)C1CO1; -45.3
- ethyl: CCC(=O)C1CO1; CCC(O)(OC)C1CO1; -42.5
- methyl: CC(=O)C1CO1 (acetyloxirane); COC(C)(O)C1CO1; -45.3
- vinyl: C=CC(=O)C1CO1; C=CC(O)(OC)C1CO1; -34.1
- 4-(trifluoromethyl)phenyl: O=C(c1ccc(C(F)(F)F)cc1)C1CO1; COC(O)(c1ccc(C(F)(F)F)cc1)C1CO1; -57.5
- 4-chlorophenyl: O=C(c1ccc(Cl)cc1)C1CO1; COC(O)(c1ccc(Cl)cc1)C1CO1; -49.8
- carboxymethyl: O=C(O)CC(=O)C1CO1; COC(O)(CC(=O)O)C1CO1; -56.9
- methoxymethyl: COCC(=O)C1CO1; COCC(O)(OC)C1CO1; -54.5

Bond dissociation enthalpy

substituent: molecule; product; bond dissociation enthalpy (kJ/mol)
- cyano: N#CC(Br)C[N+](=O)[O-]; N#CC(Br)[CH][N+](=O)[O-] + [H]; 409.1
- acetoxy: CC(=O)OC(Br)C[N+](=O)[O-]; CC(=O)OC(Br)[CH][N+](=O)[O-] + [H]; 414.4
- fluoro: O=[N+]([O-])CC(F)Br; O=[N+]([O-])[CH]C(F)Br + [H]; 413.8
- 2-thienyl: O=[N+]([O-])CC(Br)c1cccs1; O=[N+]([O-])[CH]C(Br)c1cccs1 + [H]; 405.3
- hydroxy: O=[N+]([O-])CC(O)Br; O=[N+]([O-])[CH]C(O)Br + [H]; 404.6
- trifluoromethoxy: O=[N+]([O-])CC(Br)OC(F)(F)F; O=[N+]([O-])[CH]C(Br)OC(F)(F)F + [H]; 415.2
- H: O=[N+]([O-])CCBr; O=[N+]([O-])[CH]CBr + [H]; 401.9

- nitro: CS(=O)(=O)N(C(=O)O)[N+](=O)[O-]; CS(=O)(=O)N(C([O])=O)[N+](=O)[O-] + [H]; 473.2
- aminomethyl: CS(=O)(=O)N(CN)C(=O)O; CS(=O)(=O)N(CN)C([O])=O + [H]; 466.5
- acetamido: CC(=O)NN(C(=O)O)S(C)(=O)=O; CC(=O)NN(C([O])=O)S(C)(=O)=O + [H]; 464.7
- H: CS(=O)(=O)NC(=O)O; CS(=O)(=O)NC([O])=O + [H]; 468.8
- amino: CS(=O)(=O)N(N)C(=O)O; CS(=O)(=O)N(N)C([O])=O + [H]; 473.4
- 4-aminophenyl: CS(=O)(=O)N(C(=O)O)c1ccc(N)cc1; CS(=O)(=O)N(C([O])=O)c1ccc(N)cc1 + [H]; 457.5